Computed tautomers (gas phase, 298.15 K, ±0.6 kcal/mol)

tautomer A: tautomer B, ΔH (A to B) (kcal/mol), ΔG (A to B) (kcal/mol)
NC(=O)C1=CC2=CC=CC([N+](=O)[O-])C2=N1: NC(=O)c1cc2cccc([N+](=O)[O-])c2[nH]1, -41.5, -40.9
NC(O)=C1C=c2cccc([N+](=O)[O-])c2=N1: NC(=O)c1cc2cccc([N+](=O)[O-])c2[nH]1, -28.2, -28.8
N=C(O)C1C=c2cccc([N+](=O)[O-])c2=N1: NC(=O)c1cc2cccc([N+](=O)[O-])c2[nH]1, -51.6, -51.6
N=C(O)c1cc2cccc([N+](=O)[O-])c2[nH]1: NC(=O)c1cc2cccc([N+](=O)[O-])c2[nH]1, -12.3, -13.0
NC(=O)C1C=CC=C2C=C(Br)N=C21: NC(=O)c1cccc2cc(Br)[nH]c12, -35.7, -35.4
N=C(O)c1cccc2cc(Br)[nH]c12: NC(=O)c1cccc2cc(Br)[nH]c12, -13.1, -13.4
NC(O)=c1cccc2c1=NC(Br)=C2: NC(=O)c1cccc2cc(Br)[nH]c12, -24.6, -25.2
N=C(O)C1C=CC=C2C=C(Br)N=C21: NC(=O)c1cccc2cc(Br)[nH]c12, -48.7, -48.7
N=C(O)c1cccc2cc(C(F)(F)F)[nH]c12: NC(=O)c1cccc2cc(C(F)(F)F)[nH]c12, -12.8, -13.3
NC(O)=c1cccc2c1=NC(C(F)(F)F)=C2: NC(=O)c1cccc2cc(C(F)(F)F)[nH]c12, -24.4, -25.1
N=C(O)C1C=CC=C2C=C(C(F)(F)F)N=C21: NC(=O)c1cccc2cc(C(F)(F)F)[nH]c12, -49.5, -49.6
NC(=O)C1C=CC=C2C=C(C(F)(F)F)N=C21: NC(=O)c1cccc2cc(C(F)(F)F)[nH]c12, -36.3, -36.1
NC(=O)C1C=CC=C2C=C(Cl)N=C21: NC(=O)c1cccc2cc(Cl)[nH]c12, -35.3, -35.1
NC(O)=c1cccc2c1=NC(Cl)=C2: NC(=O)c1cccc2cc(Cl)[nH]c12, -24.4, -25.0
N=C(O)c1cccc2cc(Cl)[nH]c12: NC(=O)c1cccc2cc(Cl)[nH]c12, -13.1, -13.5
N=C(O)C1C=CC=C2C=C(Cl)N=C21: NC(=O)c1cccc2cc(Cl)[nH]c12, -48.4, -48.4